Reaction energies (calculated, isolated molecules, 298.15 K, from a machine-learned potential, ±0.02 eV):

reaction	type	ΔH (eV)	Gibbs energy of reaction (eV)
OCC(O)C1CCC1 + hydrogen chloride (Cl) → OCC(Cl)C1CCC1 + water (O)	reverse of the exchange of chlorine for hydroxyl	-0.247	-0.263
OCC(Cl)C1CCC1Cl + hydrogen chloride (Cl) → OCC(Cl)C1CCC1 + chlorine (ClCl)	reverse of the chlorination of a saturated carbon	1.384	1.359
CCCCC(Cl)CO → OCC(Cl)C1CCC1 + hydrogen ([H][H])	reverse of the opening of the four-membered ring with hydrogen	1.451	1.154
C=C(Cl)C1CCC1 + water (O) → OCC(Cl)C1CCC1	reverse of the loss of water	-0.421	0.060
O=CC(Cl)C1CCC1 + hydrogen ([H][H]) → OCC(Cl)C1CCC1	reverse of the loss of hydrogen from the alcohol	-0.908	-0.505
ethanol (CCO) + chloromethylcyclobutane (ClCC1CCC1) → OCC(Cl)C1CCC1 + methane (C)	reverse of the exchange of groups with methane	-0.305	-0.198
OCC(Cl)C1CC(Cl)C1 + hydrogen chloride (Cl) → OCC(Cl)C1CCC1 + chlorine (ClCl)	reverse of the chlorination of a saturated carbon	1.343	1.313
OCC=C1CCC1 + hydrogen chloride (Cl) → OCC(Cl)C1CCC1	reverse of the loss of hydrogen chloride	-0.791	-0.297
O=[N+]([O-])c1onc2c1NCO2 + water (O) → c1onc2c1NCO2 + nitric acid (O[N+](=O)[O-])	reverse of the nitration of the aromatic ring with nitric acid	0.974	0.936
Clc1onc2c1NCO2 + hydrogen chloride (Cl) → c1onc2c1NCO2 + chlorine (ClCl)	reverse of the chlorination of the aromatic ring	1.118	1.102
ClC1Nc2conc2O1 + hydrogen chloride (Cl) → c1onc2c1NCO2 + chlorine (ClCl)	reverse of the chlorination of a saturated carbon	1.393	1.374
CC1(CC(=O)CO)CC=CCC1 → C=C(C)CC(=O)CO + 1,3-butadiene (C=CC=C)	reverse of the Diels-Alder reaction with 1,3-butadiene	1.668	0.975
C=C(C)CC(O)CO → C=C(C)CC(=O)CO + hydrogen ([H][H])	reverse of the hydrogenation of the C=O bond	0.663	0.271
CC(Br)(CBr)CC(=O)CO → C=C(C)CC(=O)CO + bromine (BrBr)	reverse of the addition of bromine to the C=C bond	1.254	0.712
CC(CO)CC(=O)CO → C=C(C)CC(=O)CO + water (O)	reverse of the addition of water to the C=C bond	0.353	-0.175
C=C(CCl)CC(=O)CO + hydrogen chloride (Cl) → C=C(C)CC(=O)CO + chlorine (ClCl)	reverse of the chlorination of a saturated carbon	1.203	1.168
isobutene (C=C(C)C) + CC(=O)CO → C=C(C)CC(=O)CO + methane (C)	reverse of the exchange of groups with methane	-0.064	0.028
CC(C)(Br)CC(=O)CO → C=C(C)CC(=O)CO + hydrogen bromide (Br)	reverse of the addition of hydrogen bromide to the C=C bond	0.790	0.293
CC(C)(Cl)CC(=O)CO → C=C(C)CC(=O)CO + hydrogen chloride (Cl)	reverse of the addition of hydrogen chloride to the C=C bond	0.727	0.231